# Calculated proton affinities of C#CCC#CCS (isolated molecules, 298.15 K, ±1.8 kJ/mol)

ion formed	atom	proton affinity (kJ/mol)
C#CCC#CC[SH2+]	S	788.4